Geometry (calculated, isolated molecules, Å, at the energy minimum)

25
C8H12F2O3
H 0.6601 1.5837 1.3539
H -1.4465 -1.9589 3.2931
H -2.8033 -2.4923 2.2701
C -1.8097 -2.0423 2.2743
H -1.1615 -2.6910 1.6841
H 1.5742 -0.5174 -0.8129
H -2.6380 0.2871 -0.1115
O -1.6821 0.3436 2.2361
H 2.7780 1.6751 -0.8524
F 2.3237 2.6741 1.4397
H 1.2226 2.5146 -0.9095
C 1.1246 0.4150 -2.6965
C 1.6681 1.5911 0.9444
F 2.3155 0.4856 1.4130
C -2.1793 -0.6650 0.1357
H 0.6394 -0.4714 -3.0980
H 2.1545 0.4344 -3.0502
C 1.0992 0.3878 -1.1860
C -0.8556 -0.8098 -0.5736
O -0.3607 -1.8594 -0.8948
C 1.7293 1.6146 -0.5604
C -1.8813 -0.6860 1.6354
H 0.6130 1.3026 -3.0668
H -2.8111 -1.5027 -0.1464
O -0.2730 0.3870 -0.7207

Structure: CC(=O)CC(=O)O[C@@H](C)CC(F)F

32
C11H18O3
H -1.7107 -1.7594 2.7826
H 0.2984 -0.2942 -2.6860
C 2.6298 -0.9077 -1.3419
C 0.1405 -0.5195 -1.6274
C -0.1900 -0.2605 2.8278
H -1.3109 -0.0656 -0.1057
H 2.8196 -0.7094 -2.3961
H -0.2891 -2.1627 3.7777
C -1.0741 0.2330 -1.1279
H -3.1362 -0.4970 -1.7404
H 1.5854 0.9303 -0.9662
H 1.8702 -0.8661 3.1430
H -0.1620 -2.2307 2.0251
H 1.5391 0.8529 3.4509
C -2.5847 1.6999 -1.5501
H -3.1876 1.7595 -0.6457
H -2.9793 2.3924 -2.2895
O 2.5779 1.2012 1.1429
H 2.4728 -1.9783 -1.2145
C 1.3097 0.0077 2.8091
C -1.0791 1.7770 -1.2150
O 1.1552 -0.4301 0.5118
H -0.7743 2.3403 -0.3356
O -0.9703 0.6636 2.8123
C -2.3642 0.2321 -1.9774
H -2.1238 0.1665 -3.0398
C 1.7721 0.3511 1.4107
H -0.0155 -1.5993 -1.5480
H 3.5052 -0.6039 -0.7718
H -0.5026 2.1155 -2.0785
C 1.4079 -0.1419 -0.8880
C -0.6295 -1.6965 2.8518

Structure: CC(=O)CC(=O)O[C@@H](C)CC1CCC1